Electron affinities of radicals (computed, gas phase, 298.15 K, machine-learned potential, ±0.5 kcal/mol)

radical,anion,electron affinity (kcal/mol)
[NH]c1cc(CO)no1,[NH-]c1cc(CO)no1,54.1
Nc1cc(C[O])no1,Nc1cc(C[O-])no1,50.7